# Computed heats of reaction (gas phase, 298.15 K, from a machine-learned potential, ±0.8 kcal/mol)

reaction: type; reaction enthalpy (kcal/mol)
NCC(=O)c1cc([N+](=O)[O-])ccc1Cl + Cl → NCC(=O)c1cccc([N+](=O)[O-])c1 + ClCl: reverse of the chlorination of the aromatic ring; 23.9
CCC(=O)c1cccc(C(F)(F)F)c1 + CN → NCCC(=O)c1cccc(C(F)(F)F)c1 + C: reverse of the exchange of groups with methane; -5.5
CCCN + NC(=O)c1cccc(C=O)c1 → NCCC(=O)c1cccc(C(N)=O)c1 + C: reverse of the exchange of groups with methane; -9.9
NCCC(=NO)c1cccc(C2CC2)c1 + O → NCCC(=O)c1cccc(C2CC2)c1 + NO: reverse of the oxime formation; 9.5